Relaxed molecules: computed positions (Å); atoms in no particular order

atom,x (Å),y (Å),z (Å)
H1,-0.861,1.010,1.528
H2,1.130,-2.282,-0.509
H3,2.403,-1.503,1.360
C4,-2.459,0.227,0.410
C5,2.030,-0.756,0.656
H6,0.809,2.301,-0.569
H7,2.839,-0.494,-0.031
H8,-3.999,-1.383,-0.018
C9,0.392,-0.398,-1.261
H10,0.029,-1.468,0.585
H11,1.200,-0.286,-1.991
H12,2.351,0.898,1.657
H13,-1.019,1.793,-2.007
H14,-1.901,2.218,0.772
C15,-1.438,1.240,0.632
Si16,-0.254,1.310,-0.834
C17,0.851,-1.302,-0.115
H18,-0.425,-0.891,-1.793
O19,1.586,0.403,1.361
C20,-3.269,-0.635,0.170

Bonds of each atom but hydrogen, with their lengths:
C4: C15 1.455, C20 1.207
C5: H3 1.092, H7 1.093, C17 1.511, O19 1.427
C9: H11 1.095, Si16 1.875, C17 1.530, H18 1.093
C15: H1 1.090, C4 1.455, H14 1.091, Si16 1.886
Si16: H6 1.477, C9 1.875, H13 1.481, C15 1.886
C17: H2 1.092, C5 1.511, C9 1.530, H10 1.092
O19: C5 1.427, H12 0.958
C20: C4 1.207, H8 1.062

Triple bond: C4#C20

SMILES: C#CC[SiH2]CCCO

Atoms in the order of the SMILES: C20, C4, C15, Si16, C9, C17, C5, O19

---

atom,x (Å),y (Å),z (Å)
C1,2.889,1.246,2.956
O2,-3.229,-2.314,-4.038
H3,-2.678,-0.643,0.324
H4,1.826,0.596,0.577
C5,1.522,0.813,2.640
O6,-1.362,-1.748,-5.137
H7,-1.619,0.194,-3.414
H8,-0.601,-1.092,-2.831
H9,0.081,-0.077,-0.998
C10,-0.230,0.113,1.063
C11,-0.638,-0.169,-0.191
O12,3.463,0.698,4.155
C13,1.115,0.523,1.394
C14,-1.989,-0.575,-0.510
H15,-3.489,-1.154,-1.857
C16,-2.191,-1.711,-4.073
H17,2.342,2.398,4.753
H18,3.579,1.293,2.121
H19,0.834,0.732,3.475
C20,-1.642,-0.815,-2.993
C21,3.166,2.092,4.122
H22,4.028,2.747,4.108
H23,-0.940,0.035,1.879
C24,-2.453,-0.864,-1.737
H25,-1.783,-2.322,-5.788

Bonds of each atom but hydrogen, with their lengths:
C1: C5 1.468, O12 1.438, H18 1.084, C21 1.467
O2: C16 1.201
C5: C1 1.468, C13 1.342, H19 1.085
O6: C16 1.349, H25 0.965
C10: C11 1.349, C13 1.445, H23 1.084
C11: H9 1.085, C10 1.349, C14 1.446
O12: C1 1.438, C21 1.426
C13: H4 1.086, C5 1.342, C10 1.445
C14: H3 1.084, C11 1.446, C24 1.343
C16: O2 1.201, O6 1.349, C20 1.507
C20: H7 1.094, H8 1.089, C16 1.507, C24 1.496
C21: C1 1.467, O12 1.426, H17 1.082, H22 1.083
C24: C14 1.343, H15 1.082, C20 1.496

Double bonds: O2=C16, C5=C13, C10=C11, C14=C24

C24=C14 Z: C20 and C11 on the same side
C11=C10 E: C14 and C13 on opposite sides
C13=C5 E: C10 and C1 on opposite sides

SMILES: O=C(O)C\C=C/C=C/C=C/[C@H]1CO1

Atoms in the order of the SMILES: O2, C16, O6, C20, C24, C14, C11, C10, C13, C5, C1, C21, O12

---

atom,x (Å),y (Å),z (Å)
H1,-0.972,3.031,0.747
H2,2.901,-1.618,-2.085
H3,1.090,1.827,1.277
C4,-0.823,2.034,0.332
O5,0.964,-2.724,0.001
H6,1.355,-1.693,-2.912
O7,-2.792,1.020,1.376
H8,-2.341,0.220,1.667
H9,-2.100,0.494,-0.494
H10,2.054,-3.180,-2.216
H11,-2.861,2.074,-0.342
C12,0.859,-0.393,-0.496
H13,1.236,-0.502,1.600
H14,-0.370,2.171,-0.654
C15,1.927,-2.110,-2.083
O16,-0.742,-0.925,1.243
C17,-2.187,1.374,0.150
H18,1.708,0.247,-0.749
H19,-0.253,1.327,2.281
H20,-0.496,-1.849,1.115
H21,0.053,-0.122,-1.183
C22,0.426,-0.165,0.945
C23,0.138,1.293,1.264
C24,1.229,-1.831,-0.782

Bonds of each atom but hydrogen, with their lengths:
C4: H1 1.090, H14 1.094, C17 1.526, C23 1.530
O5: C24 1.217
O7: H8 0.963, C17 1.412
C12: H18 1.093, H21 1.093, C22 1.522, C24 1.512
C15: H2 1.091, H6 1.090, H10 1.086, C24 1.503
O16: H20 0.965, C22 1.425
C17: C4 1.526, O7 1.412, H9 1.094, H11 1.089
C22: C12 1.522, H13 1.095, O16 1.425, C23 1.520
C23: H3 1.092, C4 1.530, H19 1.090, C22 1.520
C24: O5 1.217, C12 1.512, C15 1.503

Double bond: O5=C24

C22 [C@H]: H13, O16, C23 anticlockwise seen from C12

SMILES: CC(=O)C[C@H](O)CCCO

Atoms in the order of the SMILES: C15, C24, O5, C12, C22, O16, C23, C4, C17, O7

---

atom,x (Å),y (Å),z (Å)
H1,1.818,2.748,0.345
C2,-1.240,-1.068,-0.856
C3,0.784,0.299,-0.361
H4,-1.918,1.032,-0.626
H5,3.087,2.150,1.413
H6,0.317,1.095,-0.933
H7,-0.354,-2.838,0.834
C8,0.103,-0.849,-0.265
H9,-2.280,-0.746,1.074
C10,-2.218,0.060,-0.987
H11,2.425,-0.206,0.901
C12,2.119,0.604,0.236
H13,-3.245,-1.724,-0.128
C14,2.104,1.925,0.999
S15,0.814,-2.259,0.539
H16,-1.272,-1.825,-1.629
C17,-2.451,-1.012,0.042
H18,2.868,0.656,-0.559
H19,1.390,1.887,1.821
H20,-2.852,0.073,-1.861

Bonds of each atom but hydrogen, with their lengths:
C2: C8 1.484, C10 1.499, H16 1.082, C17 1.509
C3: H6 1.086, C8 1.338, C12 1.494
C8: C2 1.484, C3 1.338, S15 1.772
C10: C2 1.499, H4 1.079, C17 1.504, H20 1.080
C12: C3 1.494, H11 1.092, C14 1.526, H18 1.093
C14: H1 1.089, H5 1.090, C12 1.526, H19 1.089
S15: H7 1.337, C8 1.772
C17: C2 1.509, H9 1.079, C10 1.504, H13 1.080

Double bond: C3=C8

C3=C8 Z: C12 and S15 on the same side

SMILES: CC/C=C(\S)C1CC1

Atoms in the order of the SMILES: C14, C12, C3, C8, S15, C2, C17, C10